Electron affinities of radicals (computed, gas phase, 298.15 K, machine-learned potential, ±0.5 kcal/mol):

radical           anion              electron affinity (kcal/mol)
C#CN1CCC([NH])C1  C#CN1CCC([NH-])C1  28.6
[C]#CN1CCC(N)C1   [C-]#CN1CCC(N)C1   45.9